Conformers, computed (isolated molecules, atoms numbered as in the SMILES, hydrogens last, machine-learned potential, ±0.4 kJ/mol):

CC[C@H]1CC[C@H](C2CC2)[C@@H](C2CC2)C1:

conformer	shape	relative energy (kJ/mol)
1	C1-C2-C3-C4 172°; C5-C6-C7-C8 147°; C6-C10-C11-C12 -90°; C2 on C3 equatorial; C7 on C6 equatorial; C11 on C10 equatorial	0.0
2	C1-C2-C3-C4 63°; C5-C6-C7-C8 147°; C6-C10-C11-C12 -160°; C2 on C3 equatorial; C7 on C6 equatorial; C11 on C10 equatorial	0.0
3	C1-C2-C3-C4 -64°; C5-C6-C7-C8 76°; C6-C10-C11-C12 -161°; C2 on C3 equatorial; C7 on C6 equatorial; C11 on C10 equatorial	3.6
4	C1-C2-C3-C4 173°; C5-C6-C7-C8 22°; C6-C10-C11-C12 -161°; C2 on C3 equatorial; C7 on C6 equatorial; C11 on C10 equatorial	5.8

CC[C@H]1CC[C@@H](C2CC2)[C@H](C2CC2)C1:

conformer	shape	relative energy (kJ/mol)
1	C1-C2-C3-C4 175°; C5-C6-C7-C8 -152°; C6-C10-C11-C12 -4°; C2 on C3 equatorial; C7 on C6 axial; C11 on C10 axial	0.0
2	C1-C2-C3-C4 65°; C5-C6-C7-C8 5°; C6-C10-C11-C12 154°; C2 on C3 equatorial; C7 on C6 axial; C11 on C10 axial	0.5
3	C1-C2-C3-C4 -63°; C5-C6-C7-C8 -82°; C6-C10-C11-C12 69°; C2 on C3 equatorial; C7 on C6 axial; C11 on C10 axial	3.4
4	C1-C2-C3-C4 60°; C5-C6-C7-C8 -78°; C6-C10-C11-C12 158°	4.4
5	C1-C2-C3-C4 58°; C5-C6-C7-C8 -78°; C6-C10-C11-C12 158°	4.8

CC[C@H]1CC[C@@H](C2CC2)[C@@H](C2CC2)C1:

conformer	shape	relative energy (kJ/mol)
1	C1-C2-C3-C4 174°; C5-C6-C7-C8 -75°; C6-C10-C11-C12 -79°; C2 on C3 equatorial; C7 on C6 axial; C11 on C10 equatorial	0.0
2	C1-C2-C3-C4 62°; C5-C6-C7-C8 -147°; C6-C10-C11-C12 -80°; C2 on C3 equatorial; C7 on C6 axial; C11 on C10 equatorial	0.1
3	C1-C2-C3-C4 -62°; C5-C6-C7-C8 -146°; C6-C10-C11-C12 -79°; C2 on C3 equatorial; C7 on C6 axial; C11 on C10 equatorial	3.3

Fc1ccc(CC=C=CS)cc1:

conformer	shape	relative energy (kJ/mol)
1	C4-C5-C6-C7 -107°; C5-C6-C7-C8 -109°; C8-C9-S10-H19 5°	0.0
2	C4-C5-C6-C7 -92°; C5-C6-C7-C8 -118°; C8-C9-S10-H19 0°	1.2
3	C4-C5-C6-C7 -67°; C5-C6-C7-C8 120°; C8-C9-S10-H19 144°	2.3
4	C4-C5-C6-C7 -107°; C5-C6-C7-C8 -117°; C8-C9-S10-H19 145°	2.5

CC(=O)C[C@H](C1CCC1)[C@H]1C[C@H](/C=N\O)[C@H](O)N(C(C)C)C1:

conformer	shape	relative energy (kJ/mol)
1	C1-C2-C4-C5 155°; C2-C4-C5-C6 -83°; C4-C5-C6-C7 55°; C4-C5-C10-C11 55°; C11-C12-C13-N14 86°	0.0
2	C1-C2-C4-C5 -47°; C2-C4-C5-C6 -72°; C4-C5-C6-C7 -54°; C4-C5-C10-C11 -75°; C11-C12-C13-N14 76°; C5 on C10 equatorial; C13 on C12 axial; O17 on C16 equatorial; C19 on N18 equatorial	1.0
3	C1-C2-C4-C5 163°; C2-C4-C5-C6 -78°; C4-C5-C6-C7 35°; C4-C5-C10-C11 -178°; C11-C12-C13-N14 174°	2.1
4	C1-C2-C4-C5 -162°; C2-C4-C5-C6 -161°; C4-C5-C6-C7 65°; C4-C5-C10-C11 62°; C11-C12-C13-N14 84°	2.5
5	C1-C2-C4-C5 -93°; C2-C4-C5-C6 57°; C4-C5-C6-C7 66°; C4-C5-C10-C11 -64°; C11-C12-C13-N14 87°	6.0

CC(=O)C[C@H](C1CCC1)[C@H]1C[C@@H](/C=N/O)[C@H](O)N(C(C)C)C1:

conformer	shape	relative energy (kJ/mol)
1	C1-C2-C4-C5 -169°; C2-C4-C5-C6 -161°; C4-C5-C6-C7 63°; C4-C5-C10-C11 83°; C11-C12-C13-N14 -2°; C5 on C10 equatorial; C13 on C12 equatorial; O17 on C16 equatorial; C19 on N18 equatorial	0.0
2	C1-C2-C4-C5 54°; C2-C4-C5-C6 -150°; C4-C5-C6-C7 57°; C4-C5-C10-C11 -172°; C11-C12-C13-N14 -109°; C5 on C10 equatorial; C13 on C12 equatorial; O17 on C16 equatorial; C19 on N18 equatorial	6.6
3	C1-C2-C4-C5 -72°; C2-C4-C5-C6 -64°; C4-C5-C6-C7 179°; C4-C5-C10-C11 -68°; C11-C12-C13-N14 4°; C5 on C10 equatorial; C13 on C12 equatorial; O17 on C16 equatorial; C19 on N18 equatorial	11.0
4	C1-C2-C4-C5 -72°; C2-C4-C5-C6 -94°; C4-C5-C6-C7 55°; C4-C5-C10-C11 165°; C11-C12-C13-N14 -108°; C5 on C10 equatorial; C13 on C12 equatorial; O17 on C16 equatorial; C19 on N18 equatorial	12.2
5	C1-C2-C4-C5 -71°; C2-C4-C5-C6 73°; C4-C5-C6-C7 62°; C4-C5-C10-C11 -49°; C11-C12-C13-N14 -109°; C5 on C10 equatorial; C13 on C12 equatorial; O17 on C16 equatorial; C19 on N18 equatorial	19.9